## Isomers of C22H29NS (computed, isolated molecules, 298.15 K, from a machine-learned potential, ±1.4 kJ/mol)

{"isomer": "CNc1ccccc1CCC[C@H]1CCC[C@H]1Cc1ccccc1S", "delta_h_relative_to_the_lowest_isomer_listed_kj_per_mol": 13}
{"isomer": "CNc1ccccc1CCC[C@H]1CCC[C@@H]1Cc1ccccc1S", "delta_h_relative_to_the_lowest_isomer_listed_kj_per_mol": 0}